**Bonds broken and formed (computed, gas phase, 298.15 K, bond dissociation enthalpies in kcal/mol, ±0.5 kcal/mol)**

O=C1CC(B(O)O)CO1 + CCl -> C + O=C1CC(B(O)O)C(Cl)O1
Broken: H-C in O=C1CC(B(O)O)CO1 96.0, C-Cl in CCl 83.6
Formed: H-C in C 104.7, C-Cl in O=C1CC(B(O)O)C(Cl)O1 83.4
ΔH = 179.6 - 188.1 = -8.5 kcal/mol

O=C1CC(C(F)F)CO1 + ClCl -> O=C1CC(Cl)(C(F)F)CO1 + Cl
Broken: C-H in O=C1CC(C(F)F)CO1 99.5, Cl-Cl in ClCl 57.8
Formed: C-Cl in O=C1CC(Cl)(C(F)F)CO1 81.5, H-Cl in Cl 103.0
ΔH = 157.3 - 184.5 = -27.2 kcal/mol

O=C1CC(C2CC2)CO1 + CCl -> CC1C(=O)OCC1C1CC1 + Cl
Broken: C-H in O=C1CC(C2CC2)CO1 95.8, C-Cl in CCl 83.6
Formed: C-C in CC1C(=O)OCC1C1CC1 86.4, H-Cl in Cl 103.0
ΔH = 179.4 - 189.4 = -10.0 kcal/mol